**Conformers, computed (gas phase, atoms numbered as in the SMILES, hydrogens last, from a machine-learned potential, ±0.4 kJ/mol)**

C=CC[C@@H]1C[C@@H]1/C=C\C

conformer: shape, energy above the lowest (kJ/mol)
1: C1-C2-C3-C4 118°; C2-C3-C4-C5 152°; C5-C6-C7-C8 156°, 0.0
2: C1-C2-C3-C4 -7°; C2-C3-C4-C5 154°; C5-C6-C7-C8 167°, 1.2
3: C1-C2-C3-C4 -5°; C2-C3-C4-C5 155°; C5-C6-C7-C8 62°, 3.8
4: C1-C2-C3-C4 -120°; C2-C3-C4-C5 -85°; C5-C6-C7-C8 -151°, 4.3
5: C1-C2-C3-C4 119°; C2-C3-C4-C5 -87°; C5-C6-C7-C8 -151°, 5.9

C=CC[C@@H]1C[C@H]1/C=C/C

1: C1-C2-C3-C4 -7°; C2-C3-C4-C5 151°; C5-C6-C7-C8 86°, 0.0
2: C1-C2-C3-C4 121°; C2-C3-C4-C5 155°; C5-C6-C7-C8 95°, 0.5
3: C1-C2-C3-C4 119°; C2-C3-C4-C5 155°; C5-C6-C7-C8 36°, 3.5
4: C1-C2-C3-C4 4°; C2-C3-C4-C5 -83°; C5-C6-C7-C8 33°, 4.1
5: C1-C2-C3-C4 119°; C2-C3-C4-C5 -82°; C5-C6-C7-C8 32°, 4.6

C=CC[C@@H]1C[C@@H]1/C=C\C#CC

1: C1-C2-C3-C4 119°; C2-C3-C4-C5 149°; C5-C6-C7-C8 151°, 0.0
2: C1-C2-C3-C4 -8°; C2-C3-C4-C5 152°; C5-C6-C7-C8 151°, 0.2
3: C1-C2-C3-C4 -120°; C2-C3-C4-C5 -87°; C5-C6-C7-C8 152°, 1.8
4: C1-C2-C3-C4 118°; C2-C3-C4-C5 -88°; C5-C6-C7-C8 150°, 3.0
5: C1-C2-C3-C4 -5°; C2-C3-C4-C5 156°; C5-C6-C7-C8 46°, 7.5

C=CC[C@@H]1C[C@H]1/C=C/C#CC

1: C1-C2-C3-C4 -6°; C2-C3-C4-C5 151°; C5-C6-C7-C8 -150°, 0.0
2: C1-C2-C3-C4 -3°; C2-C3-C4-C5 153°; C5-C6-C7-C8 38°, 6.9
3: C1-C2-C3-C4 120°; C2-C3-C4-C5 153°; C5-C6-C7-C8 93°, 7.1
4: C1-C2-C3-C4 3°; C2-C3-C4-C5 -83°; C5-C6-C7-C8 33°, 9.3
5: C1-C2-C3-C4 119°; C2-C3-C4-C5 -81°; C5-C6-C7-C8 31°, 9.7